Calculated bond lengths and angles (isolated molecules, atoms numbered as in the SMILES, hydrogens last)

CNC1([Si](C)(C)[C@@H](Br)C(=O)O)CCC1

{"bond": "C1-N2", "length_angstrom": 1.464}
{"bond": "N2-C3", "length_angstrom": 1.482}
{"bond": "C3-Si4", "length_angstrom": 1.896}
{"bond": "Si4-C5", "length_angstrom": 1.866}
{"bond": "Si4-C6", "length_angstrom": 1.862}
{"bond": "Si4-C7", "length_angstrom": 1.906}
{"bond": "C7-Br8", "length_angstrom": 1.960}
{"bond": "C7-C9", "length_angstrom": 1.517}
{"bond": "C9=O10", "length_angstrom": 1.204}
{"bond": "C9-O11", "length_angstrom": 1.330}
{"bond": "C3-C12", "length_angstrom": 1.557}
{"bond": "C12-C13", "length_angstrom": 1.543}
{"bond": "C13-C14", "length_angstrom": 1.542}
{"bond": "C14-C3", "length_angstrom": 1.558}

{"angle": "C1-N2-C3", "value_degrees": 116.4}
{"angle": "N2-C3-Si4", "value_degrees": 106.1}
{"angle": "N2-C3-C12", "value_degrees": 118.2}
{"angle": "N2-C3-C14", "value_degrees": 117.4}
{"angle": "Si4-C3-C12", "value_degrees": 113.9}
{"angle": "Si4-C3-C14", "value_degrees": 113.1}
{"angle": "C12-C3-C14", "value_degrees": 87.7}
{"angle": "C3-Si4-C5", "value_degrees": 109.3}
{"angle": "C3-Si4-C6", "value_degrees": 112.4}
{"angle": "C3-Si4-C7", "value_degrees": 110.3}
{"angle": "C5-Si4-C6", "value_degrees": 111.1}
{"angle": "C5-Si4-C7", "value_degrees": 106.0}
{"angle": "C6-Si4-C7", "value_degrees": 107.5}
{"angle": "Si4-C7-Br8", "value_degrees": 111.2}

NCC(=O)[C@@H]1CCSC1

{"bond": "N1-C2", "length_angstrom": 1.444}
{"bond": "C2-C3", "length_angstrom": 1.518}
{"bond": "C3=O4", "length_angstrom": 1.211}
{"bond": "C3-C5", "length_angstrom": 1.517}
{"bond": "C5-C6", "length_angstrom": 1.533}
{"bond": "C6-C7", "length_angstrom": 1.521}
{"bond": "C7-S8", "length_angstrom": 1.823}
{"bond": "S8-C9", "length_angstrom": 1.824}
{"bond": "C9-C5", "length_angstrom": 1.523}

{"angle": "N1-C2-C3", "value_degrees": 116.2}
{"angle": "C2-C3-O4", "value_degrees": 121.7}
{"angle": "C2-C3-C5", "value_degrees": 116.3}
{"angle": "O4-C3-C5", "value_degrees": 121.9}
{"angle": "C3-C5-C6", "value_degrees": 110.2}
{"angle": "C3-C5-C9", "value_degrees": 112.9}
{"angle": "C6-C5-C9", "value_degrees": 105.5}
{"angle": "C5-C6-C7", "value_degrees": 106.1}
{"angle": "C6-C7-S8", "value_degrees": 105.9}
{"angle": "C7-S8-C9", "value_degrees": 94.1}
{"angle": "S8-C9-C5", "value_degrees": 106.3}

CC(=O)OCC(=C=O)Oc1ccccc1

{"bond": "C1-C2", "length_angstrom": 1.497}
{"bond": "C2=O3", "length_angstrom": 1.205}
{"bond": "C2-O4", "length_angstrom": 1.348}
{"bond": "O4-C5", "length_angstrom": 1.442}
{"bond": "C5-C6", "length_angstrom": 1.482}
{"bond": "C6=C7", "length_angstrom": 1.325}
{"bond": "C7=O8", "length_angstrom": 1.160}
{"bond": "C6-O9", "length_angstrom": 1.387}
{"bond": "O9-C10", "length_angstrom": 1.384}
{"bond": "C10:C11", "length_angstrom": 1.388}
{"bond": "C11:C12", "length_angstrom": 1.393}
{"bond": "C12:C13", "length_angstrom": 1.388}
{"bond": "C13:C14", "length_angstrom": 1.393}
{"bond": "C14:C15", "length_angstrom": 1.387}
{"bond": "C15:C10", "length_angstrom": 1.391}

{"angle": "C1-C2-O3", "value_degrees": 125.8}
{"angle": "C1-C2-O4", "value_degrees": 111.0}
{"angle": "O3-C2-O4", "value_degrees": 123.2}
{"angle": "C2-O4-C5", "value_degrees": 114.9}
{"angle": "O4-C5-C6", "value_degrees": 112.6}
{"angle": "C5-C6-C7", "value_degrees": 121.9}
{"angle": "C5-C6-O9", "value_degrees": 119.3}
{"angle": "C7-C6-O9", "value_degrees": 118.8}
{"angle": "C6-C7-O8", "value_degrees": 179.6}
{"angle": "C6-O9-C10", "value_degrees": 117.1}
{"angle": "O9-C10-C11", "value_degrees": 123.8}
{"angle": "O9-C10-C15", "value_degrees": 115.3}
{"angle": "C11-C10-C15", "value_degrees": 120.9}
{"angle": "C10-C11-C12", "value_degrees": 118.9}